# Computed bond dissociation enthalpy by substituent (gas phase, 298.15 K, machine-learned potential, ±0.5 kcal/mol)

substituent: molecule, product, bond dissociation enthalpy (kcal/mol)
- hydroxy: CN(C)C(Br)CO, CN(C)[CH]CO + [Br], 69.8
- tert-butyl: CN(C)C(Br)CC(C)(C)C, CN(C)[CH]CC(C)(C)C + [Br], 69.9
- ethyl: CCCC(Br)N(C)C, CCC[CH]N(C)C + [Br], 71.1
- allyl: C=CCCC(Br)N(C)C, C=CCC[CH]N(C)C + [Br], 71.3
- methoxymethyl: COCCC(Br)N(C)C, COCC[CH]N(C)C + [Br], 71.6